Conformers, calculated (gas phase, atoms numbered as in the SMILES, hydrogens last, machine-learned potential, ±0.1 kcal/mol):

CS(=O)(=O)C(=C=O)CC1CCC1:

conformer,shape,ΔE (kcal/mol)
1,C1-S2-C5-C6 106°; S2-C5-C8-C9 -86°; C5-C8-C9-C10 -172°,0.00
2,C1-S2-C5-C6 -107°; S2-C5-C8-C9 175°; C5-C8-C9-C10 174°,0.37
3,C1-S2-C5-C6 -107°; S2-C5-C8-C9 112°; C5-C8-C9-C10 -169°,0.67

C#C[C@@H]1CCC[C@H]2CCCC[C@@H]21:

conformer,shape,ΔE (kcal/mol)
1,C2 on C3 axial; C8 on C7 equatorial; C11 on C12 equatorial; C6 on C7 equatorial; C3 on C12 equatorial,0.00
2,differs in other angles,6.62
3,differs in other angles,7.32

C=Cc1cnns1:

conformer,shape,ΔE (kcal/mol)
1,C1-C2-C3-C4 180°,0.00
2,C1-C2-C3-C4 1°,1.10

Cc1cc(NC(=O)N[C@@]23CC[C@@H]2CCO3)c2c(O)ccc(C)c2c1:

conformer,shape,ΔE (kcal/mol)
1,C3-C4-N5-C6 86°; C4-N5-C6-O7 -156°; N5-C6-N8-C9 173°; C6-N8-C9-C10 -54°; C16-C17-O18-H40 -1°,0.00
2,C3-C4-N5-C6 84°; C4-N5-C6-O7 -155°; N5-C6-N8-C9 170°; C6-N8-C9-C10 -56°; C16-C17-O18-H40 -3°,0.83
3,C3-C4-N5-C6 -9°; C4-N5-C6-O7 0°; N5-C6-N8-C9 -173°; C6-N8-C9-C10 -61°; C16-C17-O18-H40 -178°,1.19
4,C3-C4-N5-C6 -4°; C4-N5-C6-O7 0°; N5-C6-N8-C9 -164°; C6-N8-C9-C10 -164°; C16-C17-O18-H40 -180°,1.24
5,C3-C4-N5-C6 51°; C4-N5-C6-O7 174°; N5-C6-N8-C9 175°; C6-N8-C9-C10 -52°; C16-C17-O18-H40 -178°,2.62